## Bond lengths and angles (calculated, isolated molecules, atoms numbered as in the SMILES, hydrogens last)

### Oc1ccnc(Br)n1

bond: length (Å)
- O1-C2: 1.335
- C2:C3: 1.395
- C3:C4: 1.377
- C4:N5: 1.345
- N5:C6: 1.316
- C6-Br7: 1.885
- C6:N8: 1.329
- N8:C2: 1.324
- O1-H9: 0.965
- C3-H10: 1.078
- C4-H11: 1.081

angle: value (degrees)
- O1-C2-C3: 119.5
- O1-C2-N8: 117.7
- C3-C2-N8: 122.8
- C2-C3-C4: 115.5
- C3-C4-N5: 123.3
- C4-N5-C6: 114.6
- N5-C6-Br7: 116.3
- N5-C6-N8: 128.4
- Br7-C6-N8: 115.3
- C6-N8-C2: 115.3

### O=C(CO)CC(=O)c1ccc(C(F)(F)F)cc1

bond: length (Å)
- O1=C2: 1.212
- C2-C3: 1.506
- C3-O4: 1.395
- C2-C5: 1.514
- C5-C6: 1.526
- C6=O7: 1.212
- C6-C8: 1.491
- C8:C9: 1.397
- C9:C10: 1.384
- C10:C11: 1.393
- C11-C12: 1.502
- C12-F13: 1.336
- C12-F14: 1.340
- C12-F15: 1.336
- C11:C16: 1.389
- C16:C17: 1.390
- C17:C8: 1.395
- C3-H18: 1.095
- C3-H19: 1.096
- O4-H20: 0.965
- C5-H21: 1.088
- C5-H22: 1.086
- C9-H23: 1.080
- C10-H24: 1.080
- C16-H25: 1.080
- C17-H26: 1.080

angle: value (degrees)
- O1-C2-C3: 120.6
- O1-C2-C5: 122.5
- C3-C2-C5: 116.9
- C2-C3-O4: 111.8
- C2-C5-C6: 109.6
- C5-C6-O7: 119.6
- C5-C6-C8: 119.0
- O7-C6-C8: 121.4
- C6-C8-C9: 117.9
- C6-C8-C17: 122.2
- C9-C8-C17: 119.9
- C8-C9-C10: 120.2
- C9-C10-C11: 119.5
- C10-C11-C12: 119.5

### C1CCN[C@@H](OC[C@@H]2C[C@@H]3CCCC[C@@H]3CN2)CC1

bond: length (Å)
- C1-C2: 1.525
- C2-C3: 1.523
- C3-N4: 1.461
- N4-C5: 1.432
- C5-O6: 1.431
- O6-C7: 1.409
- C7-C8: 1.515
- C8-C9: 1.526
- C9-C10: 1.528
- C10-C11: 1.545
- C11-C12: 1.529
- C12-C13: 1.522
- C13-C14: 1.537
- C14-C15: 1.537
- C15-C16: 1.532
- C16-N17: 1.460
- C5-C18: 1.525
- C18-C19: 1.527
- C19-C1: 1.530
- N17-C8: 1.461
- C15-C10: 1.533
- C1-H20: 1.092
- C1-H21: 1.095
- C2-H22: 1.092
- C2-H23: 1.093
- C3-H24: 1.090
- C3-H25: 1.096
- N4-H26: 1.007
- C5-H27: 1.096
- C7-H28: 1.096
- C7-H29: 1.100
- C8-H30: 1.095
- C9-H31: 1.096
- C9-H32: 1.091
- C10-H33: 1.095
- C11-H34: 1.093
- C11-H35: 1.091
- C12-H36: 1.093
- C12-H37: 1.090
- C13-H38: 1.093
- C13-H39: 1.090
- C14-H40: 1.092
- C14-H41: 1.093
- C15-H42: 1.094
- C16-H43: 1.092
- C16-H44: 1.093
- N17-H45: 1.015
- C18-H46: 1.092
- C18-H47: 1.090
- C19-H48: 1.091
- C19-H49: 1.092

angle: value (degrees)
- C2-C1-C19: 115.5
- C1-C2-C3: 114.4
- C2-C3-N4: 110.8
- C3-N4-C5: 116.9
- N4-C5-O6: 115.0
- N4-C5-C18: 112.7
- O6-C5-C18: 104.3
- C5-O6-C7: 114.0
- O6-C7-C8: 108.6
- C7-C8-C9: 112.3
- C7-C8-N17: 108.2
- C9-C8-N17: 113.1
- C8-C9-C10: 110.4
- C9-C10-C11: 112.9

### C1CCN[C@@H](OC[C@@H]2C[C@@H]3CCCC[C@H]3CN2)CC1

bond: length (Å)
- C1-C2: 1.524
- C2-C3: 1.523
- C3-N4: 1.464
- N4-C5: 1.438
- C5-O6: 1.436
- O6-C7: 1.409
- C7-C8: 1.526
- C8-C9: 1.530
- C9-C10: 1.523
- C10-C11: 1.524
- C11-C12: 1.525
- C12-C13: 1.526
- C13-C14: 1.525
- C14-C15: 1.524
- C15-C16: 1.524
- C16-N17: 1.459
- C5-C18: 1.520
- C18-C19: 1.529
- C19-C1: 1.527
- N17-C8: 1.459
- C15-C10: 1.528
- C1-H20: 1.095
- C1-H21: 1.092
- C2-H22: 1.093
- C2-H23: 1.092
- C3-H24: 1.090
- C3-H25: 1.097
- N4-H26: 1.014
- C5-H27: 1.096
- C7-H28: 1.093
- C7-H29: 1.098
- C8-H30: 1.098
- C9-H31: 1.097
- C9-H32: 1.094
- C10-H33: 1.100
- C11-H34: 1.095
- C11-H35: 1.093
- C12-H36: 1.094
- C12-H37: 1.091
- C13-H38: 1.091
- C13-H39: 1.094
- C14-H40: 1.095
- C14-H41: 1.093
- C15-H42: 1.099
- C16-H43: 1.096
- C16-H44: 1.091
- N17-H45: 1.013
- C18-H46: 1.090
- C18-H47: 1.092
- C19-H48: 1.093
- C19-H49: 1.091

angle: value (degrees)
- C2-C1-C19: 115.1
- C1-C2-C3: 114.6
- C2-C3-N4: 111.5
- C3-N4-C5: 116.4
- N4-C5-O6: 112.7
- N4-C5-C18: 113.7
- O6-C5-C18: 106.1
- C5-O6-C7: 114.6
- O6-C7-C8: 116.9
- C7-C8-C9: 109.0
- C7-C8-N17: 111.1
- C9-C8-N17: 113.4
- C8-C9-C10: 111.6
- C9-C10-C11: 112.6

### O=S(=O)(Nc1ccccc1)c1nnns1

bond: length (Å)
- O1=S2: 1.420
- S2=O3: 1.417
- S2-N4: 1.625
- N4-C5: 1.432
- C5:C6: 1.391
- C6:C7: 1.389
- C7:C8: 1.391
- C8:C9: 1.390
- C9:C10: 1.390
- S2-C11: 1.777
- C11:N12: 1.307
- N12:N13: 1.356
- N13:N14: 1.281
- N14:S15: 1.673
- C10:C5: 1.391
- S15:C11: 1.688
- N4-H16: 1.012
- C6-H17: 1.079
- C7-H18: 1.080
- C8-H19: 1.080
- C9-H20: 1.080
- C10-H21: 1.082

angle: value (degrees)
- O1-S2-O3: 122.8
- O1-S2-N4: 109.4
- O1-S2-C11: 104.7
- O3-S2-N4: 107.0
- O3-S2-C11: 107.8
- N4-S2-C11: 103.7
- S2-N4-C5: 119.8
- N4-C5-C6: 119.7
- N4-C5-C10: 119.4
- C6-C5-C10: 120.9
- C5-C6-C7: 119.1
- C6-C7-C8: 120.5
- C7-C8-C9: 119.9
- C8-C9-C10: 120.1

### CC(=O)Nc1ccc(S)cc1

bond: length (Å)
- C1-C2: 1.511
- C2=O3: 1.215
- C2-N4: 1.371
- N4-C5: 1.405
- C5:C6: 1.395
- C6:C7: 1.390
- C7:C8: 1.392
- C8-S9: 1.768
- C8:C10: 1.394
- C10:C11: 1.386
- C11:C5: 1.396
- C1-H12: 1.089
- C1-H13: 1.090
- C1-H14: 1.085
- N4-H15: 1.005
- C6-H16: 1.076
- C7-H17: 1.081
- S9-H18: 1.336
- C10-H19: 1.081
- C11-H20: 1.083

angle: value (degrees)
- C1-C2-O3: 122.3
- C1-C2-N4: 113.8
- O3-C2-N4: 123.9
- C2-N4-C5: 128.7
- N4-C5-C6: 123.5
- N4-C5-C11: 117.2
- C6-C5-C11: 119.3
- C5-C6-C7: 119.5
- C6-C7-C8: 121.3
- C7-C8-S9: 122.8
- C7-C8-C10: 118.9
- S9-C8-C10: 118.3
- C8-C10-C11: 120.2
- C10-C11-C5: 120.8